Enthalpies of isomers, computed (isolated molecules, 298.15 K, machine-learned potential, ±1 kJ/mol)

C3H7Cl:

isomer	enthalpy above the lowest of these (kJ/mol)
CC(C)Cl	0.0
CCCCl	12.9

C8H15N5O3:

isomer	enthalpy above the lowest of these (kJ/mol)
N[C@H]1CN[C@@]2(N)[C@H](/C(C[N+](=O)[O-])=N/O)C[C@@H]12	0.0
N[C@H]1CN[C@]2(N)[C@H](/C(C[N+](=O)[O-])=N/O)C[C@H]12	1.5
N[C@H]1CN[C@@]2(N)[C@H](/C(C[N+](=O)[O-])=N\O)C[C@H]12	104.6
N[C@H]1CN[C@@]2(N)[C@H](/C(C[N+](=O)[O-])=N/O)C[C@H]12	109.4